**Geometry (calculated, gas phase, Å, at the energy minimum)**

19
C7H9N2P
H 0.25 1.27 2.13
C 0.84 -3.25 -0.71
N 1.12 -1.24 -2.00
P -0.23 2.00 -0.16
C 0.95 -4.44 -0.53
C 0.53 2.11 1.50
H -2.37 2.64 0.77
C 0.14 -0.93 0.02
N 0.83 0.04 -1.80
H -0.28 -1.14 0.99
C 0.70 -1.85 -0.89
H 1.04 -5.49 -0.38
H -2.57 1.49 -0.56
H 1.62 2.13 1.40
C -1.98 1.72 0.33
H -2.08 0.91 1.04
H 0.22 3.04 1.97
C 0.23 0.30 -0.61
H 1.05 0.72 -2.51
SMILES: C#Cc1cc(P(C)C)[nH]n1

19
C7H9N2P
C 0.29 -0.08 0.01
H 1.76 2.82 -1.87
N -1.00 0.31 -0.02
C -0.92 -1.92 0.28
C 0.39 -1.47 0.20
H 0.08 2.29 -1.62
H -2.37 -5.27 0.76
C -1.47 -3.21 0.47
C 1.15 2.35 1.07
H 1.26 1.94 2.07
H 1.79 3.23 0.98
H 0.11 2.65 0.92
H 1.21 1.28 -2.55
N -1.70 -0.82 0.14
H -2.70 -0.79 0.15
C 1.11 1.96 -1.70
H 1.28 -2.06 0.27
P 1.67 1.10 -0.17
C -1.95 -4.31 0.62
SMILES: C#Cc1cc(P(C)C)n[nH]1

17
C6H6N2O2S
C 0.13 -0.50 0.25
C 0.07 2.86 1.53
H -1.26 -1.02 -2.30
H -1.68 0.75 0.43
H -0.67 -2.68 -2.61
N 1.56 1.01 1.08
H 2.19 -0.85 0.53
C -0.44 -1.73 -2.15
C -0.62 0.62 0.55
C -0.18 3.97 1.91
O 0.89 -2.87 -0.24
C 0.32 1.53 1.06
O -1.55 -2.45 0.07
H -0.39 4.95 2.25
S -0.27 -2.05 -0.43
H 0.50 -1.33 -2.53
N 1.41 -0.21 0.58
SMILES: C#Cc1cc(S(C)(=O)=O)[nH]n1

14
C5H6N2Si
C 1.08 -1.89 -1.67
N 0.91 -1.31 0.66
H -0.53 0.57 -1.64
C 0.62 -1.04 -0.62
C -0.33 0.59 0.57
C -0.15 0.13 -0.73
H -1.05 1.99 2.74
N 0.33 -0.32 1.34
Si -1.22 2.05 1.27
H 1.78 -3.20 -3.38
H 0.42 -0.31 2.34
H -0.64 3.31 0.76
C 1.44 -2.58 -2.58
H -2.65 2.01 0.93
SMILES: C#Cc1cc([SiH3])[nH]n1